Isomers of C7H13N, computed (gas phase, 298.15 K, from a machine-learned potential, ±0.8 kJ/mol)

isomer: relative enthalpy (kJ/mol)
NC[C@H]1[C@H]2CCC[C@@H]12: 17.6
NC[C@@H]1[C@H]2CCC[C@@H]12: 0.0